Calculated proton affinities of CC(C)CC=CC#N (gas phase, 298.15 K, machine-learned potential, ±1.9 kJ/mol):

| ion formed | atom | proton affinity (kJ/mol) |
| --- | --- | --- |
| CC(C)CC=CC#[NH+] | N | 814.1 |